Enthalpies of homolysis (computed, gas phase, 298.15 K, some bonds left out, machine-learned potential, ±3 kJ/mol)

CSSCc1ccc(N)cc1

bond: radicals formed; enthalpy of homolysis (kJ/mol)
C-S: [CH3] (methyl radical) + Nc1ccc(CS[S])cc1; 250.8
S-S: C[S] + Nc1ccc(C[S])cc1; 279.2
C-S: CS[S] + [CH2]c1ccc(N)cc1; 201.1
C-C: [CH2]SSC + Nc1cc[c]cc1; 418.8
C-N: CSSCc1cc[c]cc1 + [NH2] (amino radical); 436.9
C-H: [CH2]SSCc1ccc(N)cc1 + [H] (hydrogen atom); 402.3
C-H: CSS[CH]c1ccc(N)cc1 + [H] (hydrogen atom); 359.9
C-H: CSSCc1[c]cc(N)cc1 + [H] (hydrogen atom); 472.2
C-H: CSSCc1c[c]c(N)cc1 + [H] (hydrogen atom); 473.4
N-H: CSSCc1ccc([NH])cc1 + [H] (hydrogen atom); 379.1

C1CC2CCSCC2C1

C-H: [CH]1CC2CCSCC2C1 + [H] (hydrogen atom); 403.9
C-H: [CH]1CCC2CSCCC12 + [H] (hydrogen atom); 407.9
C-H: C1C[C]2CCSCC2C1 + [H] (hydrogen atom); 397.5
C-H: [CH]1CSCC2CCCC12 + [H] (hydrogen atom); 412.2
C-H: [CH]1CC2CCCC2CS1 + [H] (hydrogen atom); 389.4
C-H: [CH]1SCCC2CCCC12 + [H] (hydrogen atom); 391.9
C-H: C1C[C]2CSCCC2C1 + [H] (hydrogen atom); 395.5
C-H: [CH]1CCC2CCSCC12 + [H] (hydrogen atom); 407.7

C#CCCc1cc(C(=O)Nc2nnon2)c(Br)cc1SC

C-C: [C]#C + [CH2]Cc1cc(C(=O)Nc2nnon2)c(Br)cc1SC; 523.6
C-C: C#C[CH2] + [CH2]c1cc(C(=O)Nc2nnon2)c(Br)cc1SC; 279.6
C-C: C#CC[CH2] + CSc1[c]cc(C(=O)Nc2nnon2)c(Br)c1; 443.3
C-C: C#CCCc1c[c]c(Br)cc1SC + O=[C]Nc1nnon1; 426.1
C-N: C#CCCc1cc(C([NH])=O)c(Br)cc1SC + [c]1nnon1; 487.6
C-Br: C#CCCc1cc(C(=O)Nc2nnon2)[c]cc1SC + [Br] (bromine atom); 323.1
C-S: C#CCCc1[c]cc(Br)c(C(=O)Nc2nnon2)c1 + C[S]; 367.1
C-S: C#CCCc1cc(C(=O)Nc2nnon2)c(Br)cc1[S] + [CH3] (methyl radical); 289.0
C-H: [C]#CCCc1cc(C(=O)Nc2nnon2)c(Br)cc1SC + [H] (hydrogen atom); 557.5
C-H: C#C[CH]Cc1cc(C(=O)Nc2nnon2)c(Br)cc1SC + [H] (hydrogen atom); 372.5
C-H: C#CC[CH]c1cc(C(=O)Nc2nnon2)c(Br)cc1SC + [H] (hydrogen atom); 380.2
C-H: C#CCCc1[c]c(C(=O)Nc2nnon2)c(Br)cc1SC + [H] (hydrogen atom); 476.7
C-H: C#CCCc1cc(C(=O)Nc2nnon2)c(Br)[c]c1SC + [H] (hydrogen atom); 472.8
C-H: C#CCCc1cc(C(=O)Nc2nnon2)c(Br)cc1S[CH2] + [H] (hydrogen atom); 397.2

NCN1CCC(C=O)CC1

C-N: [NH2] (amino radical) + [CH2]N1CCC(C=O)CC1; 337.0
C-N: [CH2]N + O=CC1CC[N]CC1; 323.4
C-C: NCN1CC[CH]CC1 + [CH]=O (formyl radical); 346.7
N-H: [NH]CN1CCC(C=O)CC1 + [H] (hydrogen atom); 423.5
C-H: N[CH]N1CCC(C=O)CC1 + [H] (hydrogen atom); 385.4
C-H: NCN1[CH]CC(C=O)CC1 + [H] (hydrogen atom); 386.3
C-H: NCN1C[CH]C(C=O)CC1 + [H] (hydrogen atom); 421.8
C-H: NCN1CC[C](C=O)CC1 + [H] (hydrogen atom); 363.8
C-H: NCN1CCC([C]=O)CC1 + [H] (hydrogen atom); 373.5

CN(C)c1cncc(C(=O)Nc2cncnc2)c1

C-N: [CH3] (methyl radical) + C[N]c1cncc(C(=O)Nc2cncnc2)c1; 301.0
C-N: C[N]C + O=C(Nc1cncnc1)c1c[c]cnc1; 404.6
C-C: CN(C)c1c[c]cnc1 + O=[C]Nc1cncnc1; 428.5
C-N: CN(C)c1cncc([C]=O)c1 + [NH]c1cncnc1; 353.2
C-N: CN(C)c1cncc(C([NH])=O)c1 + [c]1cncnc1; 457.5
C-H: [CH2]N(C)c1cncc(C(=O)Nc2cncnc2)c1 + [H] (hydrogen atom); 379.7
C-H: CN(C)c1[c]ncc(C(=O)Nc2cncnc2)c1 + [H] (hydrogen atom); 438.9
C-H: CN(C)c1cn[c]c(C(=O)Nc2cncnc2)c1 + [H] (hydrogen atom); 438.8
N-H: CN(C)c1cncc(C(=O)[N]c2cncnc2)c1 + [H] (hydrogen atom); 406.1
C-H: CN(C)c1cncc(C(=O)Nc2[c]ncnc2)c1 + [H] (hydrogen atom); 440.4
C-H: CN(C)c1cncc(C(=O)Nc2cn[c]nc2)c1 + [H] (hydrogen atom); 459.3
C-H: CN(C)c1[c]c(C(=O)Nc2cncnc2)cnc1 + [H] (hydrogen atom); 461.5

C=C(COC=Cc1ccc(F)cc1)C1CCC1

C-C: C=[C]C1CCC1 + [CH2]OC=Cc1ccc(F)cc1; 405.0
C-O: [CH2]C(=C)C1CCC1 + [O]C=Cc1ccc(F)cc1; 185.4
C-O: C=C(C[O])C1CCC1 + [CH]=Cc1ccc(F)cc1; 422.5
C-C: [CH]=COCC(=C)C1CCC1 + Fc1cc[c]cc1; 501.2
C-F: C=C(COC=Cc1cc[c]cc1)C1CCC1 + [F] (fluorine atom); 530.5
C-C: C=[C]COC=Cc1ccc(F)cc1 + [CH]1CCC1; 429.0
C-H: [CH]=C(COC=Cc1ccc(F)cc1)C1CCC1 + [H] (hydrogen atom); 467.5
C-H: C=C([CH]OC=Cc1ccc(F)cc1)C1CCC1 + [H] (hydrogen atom); 359.0
C-H: C=C(CO[C]=Cc1ccc(F)cc1)C1CCC1 + [H] (hydrogen atom); 451.5
C-H: C=C(COC=[C]c1ccc(F)cc1)C1CCC1 + [H] (hydrogen atom); 442.9
C-H: C=C(COC=Cc1[c]cc(F)cc1)C1CCC1 + [H] (hydrogen atom); 470.1
C-H: C=C(COC=Cc1c[c]c(F)cc1)C1CCC1 + [H] (hydrogen atom); 480.0
C-H: C=C(COC=Cc1ccc(F)cc1)[C]1CCC1 + [H] (hydrogen atom); 355.9
C-H: C=C(COC=Cc1ccc(F)cc1)C1[CH]CC1 + [H] (hydrogen atom); 419.0
C-H: C=C(COC=Cc1ccc(F)cc1)C1C[CH]C1 + [H] (hydrogen atom); 420.8

CCOc1nc2nsnc2c(N)c1C(=O)Nc1nnon1

C-C: [CH3] (methyl radical) + [CH2]Oc1nc2nsnc2c(N)c1C(=O)Nc1nnon1; 385.6
C-O: [CH2]C (ethyl radical) + Nc1c(C(=O)Nc2nnon2)c([O])nc2nsnc12; 321.8
C-O: CC[O] + Nc1c(C(=O)Nc2nnon2)[c]nc2nsnc12; 441.7
C-N: CCOc1nc2nsnc2[c]c1C(=O)Nc1nnon1 + [NH2] (amino radical); 506.6
C-C: CCOc1[c]c(N)c2nsnc2n1 + O=[C]Nc1nnon1; 472.2
C-N: CCOc1nc2nsnc2c(N)c1C([NH])=O + [c]1nnon1; 508.3
C-H: [CH2]COc1nc2nsnc2c(N)c1C(=O)Nc1nnon1 + [H] (hydrogen atom); 432.3
C-H: C[CH]Oc1nc2nsnc2c(N)c1C(=O)Nc1nnon1 + [H] (hydrogen atom); 414.2
N-H: CCOc1nc2nsnc2c([NH])c1C(=O)Nc1nnon1 + [H] (hydrogen atom); 443.2

NN(C(F)F)C(Nc1ccsn1)C1CC1CO

N-N: [NH2] (amino radical) + OCC1CC1C([N]C(F)F)Nc1ccsn1; 293.2
C-N: N[N]C(Nc1ccsn1)C1CC1CO + F[CH]F; 318.8
C-F: NN([CH]F)C(Nc1ccsn1)C1CC1CO + [F] (fluorine atom); 511.6
C-N: N[N]C(F)F + OCC1CC1[CH]Nc1ccsn1; 274.0
C-N: NN([CH]C1CC1CO)C(F)F + [NH]c1ccsn1; 308.2
C-N: [NH]C(C1CC1CO)N(N)C(F)F + [c]1ccsn1; 444.3
C-C: NN([CH]Nc1ccsn1)C(F)F + OCC1[CH]C1; 402.4
C-C: NN(C(F)F)C(Nc1ccsn1)C1[CH]C1 + [CH2]O; 413.3
C-O: [CH2]C1CC1C(Nc1ccsn1)N(N)C(F)F + [OH] (hydroxyl radical); 393.3
N-H: [NH]N(C(F)F)C(Nc1ccsn1)C1CC1CO + [H] (hydrogen atom); 362.7
C-H: NN([C](F)F)C(Nc1ccsn1)C1CC1CO + [H] (hydrogen atom); 433.6
C-H: NN([C](Nc1ccsn1)C1CC1CO)C(F)F + [H] (hydrogen atom); 396.0
N-H: NN(C(F)F)C([N]c1ccsn1)C1CC1CO + [H] (hydrogen atom); 393.9
C-H: NN(C(F)F)C(Nc1[c]csn1)C1CC1CO + [H] (hydrogen atom); 491.0
C-H: NN(C(F)F)C(Nc1c[c]sn1)C1CC1CO + [H] (hydrogen atom); 495.3
C-H: NN(C(F)F)C(Nc1ccsn1)[C]1CC1CO + [H] (hydrogen atom); 460.0
C-H: NN(C(F)F)C(Nc1ccsn1)C1[CH]C1CO + [H] (hydrogen atom); 462.8
C-H: NN(C(F)F)C(Nc1ccsn1)C1C[C]1CO + [H] (hydrogen atom); 453.9
C-H: NN(C(F)F)C(Nc1ccsn1)C1CC1[CH]O + [H] (hydrogen atom); 398.2
O-H: NN(C(F)F)C(Nc1ccsn1)C1CC1C[O] + [H] (hydrogen atom); 448.1